Calculated positions (pm) and forces (nN, ±0.014), distorted molecules. Atoms in the order of the SMILES, hydrogens last

## CP(C)/C=C/OCB(O)O

Energy above the relaxed shape: 201 zJ

{"atoms": ["C", "P", "C", "C", "C", "O", "C", "B", "O", "O", "H", "H", "H", "H", "H", "H", "H", "H", "H", "H", "H", "H"],
 "positions": [[-2.9, 4.9, 269.3], [83.5, -116.2, 171.4], [254.6, -42.0, 177.1], [35.9, -63.3, 10.7], [-16.8, -152.6, -77.0], [-61.6, -124.9, -202.9], [-45.3, 6.2, -266.4], [-150.1, 111.4, -195.2], [-264.1, 62.5, -130.1], [-128.5, 239.4, -202.5], [17.8, 113.2, 235.8], [-110.5, -3.6, 271.1], [30.2, 11.5, 379.4], [320.2, -104.2, 110.7], [289.3, -55.7, 274.9], [250.0, 56.3, 141.9], [47.2, 34.3, -25.8], [-30.8, -252.0, -54.6], [57.3, 38.9, -241.7], [-67.8, -1.8, -358.1], [-271.9, -36.7, -130.7], [-203.4, 291.6, -172.5]],
 "forces": [[0.865, 5.236, 3.319], [1.666, -1.425, 0.381], [-0.939, -4.191, -2.42], [-1.357, -2.799, -2.332], [0.595, 5.312, -0.961], [-0.251, -0.869, -0.915], [1.917, 1.93, 15.252], [-1.397, -6.193, 0.522], [1.093, -1.427, -0.928], [0.363, 3.955, -0.448], [-0.396, -2.325, 0.166], [-0.471, -0.608, -0.251], [-0.552, -0.978, -2.445], [-0.941, 0.995, 0.752], [1.064, 0.477, 2.369], [0.34, 2.582, -0.375], [0.396, 2.443, -0.16], [-0.531, -3.274, 0.691], [-0.457, -0.009, -1.273], [-1.808, -1.595, -11.019], [0.65, 2.687, -0.149], [0.152, 0.073, 0.22]]}

## CC(C)(C)[C@H]1C(=O)OC[C@H]1O

Energy above the relaxed shape: 56 zJ

{"atoms": ["C", "C", "C", "C", "C", "C", "O", "O", "C", "C", "O", "H", "H", "H", "H", "H", "H", "H", "H", "H", "H", "H", "H", "H", "H"],
 "positions": [[-84.0, -208.7, -41.4], [-34.1, -65.1, -69.3], [96.7, -76.1, -147.0], [-133.8, 10.4, -156.5], [-17.7, 5.4, 67.9], [96.7, -43.5, 158.4], [148.1, -146.2, 161.3], [129.2, 59.8, 240.1], [43.4, 174.1, 213.2], [-0.6, 157.1, 71.6], [94.2, 208.4, -20.4], [-16.0, -267.7, 16.8], [-94.5, -257.0, -137.9], [-182.3, -203.8, 3.2], [87.3, -135.5, -235.8], [138.4, 22.6, -176.3], [174.6, -127.4, -84.8], [-153.1, -42.4, -246.4], [-99.1, 111.2, -178.3], [-229.0, 17.6, -104.8], [-111.1, -15.0, 122.0], [-40.2, 181.2, 286.6], [104.8, 263.5, 231.1], [-98.9, 210.3, 50.1], [181.4, 173.2, -7.5]],
 "forces": [[-0.338, 1.345, -1.595], [0.917, -0.696, 0.252], [2.627, 0.746, 1.711], [-0.177, 0.501, 1.978], [-0.349, -0.269, -1.172], [-4.451, 6.225, -1.156], [3.493, -6.282, 0.487], [-0.148, 0.867, 0.757], [0.767, 1.1, 2.297], [-1.819, 0.614, -1.095], [-1.368, 0.794, -0.445], [0.469, -0.095, 0.738], [-0.195, -0.39, -0.283], [-0.432, -0.282, 0.536], [-0.549, -0.462, -0.842], [-0.664, -0.927, 0.234], [-0.969, 0.652, -0.76], [0.034, -0.752, -1.493], [0.095, -0.034, -0.17], [-0.478, 0.231, 0.228], [0.213, 0.013, 0.24], [0.709, -0.849, -0.879], [-0.204, -0.48, -0.489], [2.224, -0.912, 0.345], [0.589, -0.655, 0.576]]}

## C#CC[C@H]1C=C(c2ccco2)C1

Energy above the relaxed shape: 974 zJ

{"atoms": ["C", "C", "C", "C", "C", "C", "C", "C", "C", "C", "O", "C", "H", "H", "H", "H", "H", "H", "H", "H", "H", "H"],
 "positions": [[400.4, -23.5, -229.5], [282.6, -11.1, -237.1], [149.3, -17.7, -239.1], [81.2, 74.5, -141.0], [-66.6, 67.3, -119.1], [-43.0, 24.7, 20.9], [-153.9, -9.8, 116.2], [-122.5, -48.4, 240.4], [-234.7, -66.0, 312.5], [-331.6, -23.3, 209.5], [-272.7, 1.8, 114.5], [93.6, 37.8, 17.8], [508.0, -17.8, -240.9], [97.2, 6.1, -332.8], [99.1, -131.1, -219.5], [121.6, 172.1, -151.9], [-160.1, 83.8, -177.8], [-15.9, -45.5, 307.7], [-253.5, -101.9, 413.4], [-429.8, -39.3, 226.4], [150.1, -75.0, 10.7], [149.9, 101.9, 76.8]],
 "forces": [[5.239, 0.549, -0.46], [4.288, -0.762, -0.387], [-12.247, -4.41, 0.407], [0.557, 0.513, 3.394], [-0.199, -2.432, 6.354], [-15.029, 2.669, -7.743], [21.021, 0.028, 0.003], [10.816, -1.202, 8.614], [-6.599, 1.114, -1.525], [-4.539, -7.922, 24.867], [-6.475, 7.676, -24.57], [8.242, -7.673, -5.3], [-1.262, -0.269, 0.485], [1.136, 0.047, -0.547], [2.7, 4.14, -0.442], [0.395, 1.811, -0.714], [1.759, -0.436, 0.636], [-4.313, -0.627, -4.574], [0.202, 0.497, -0.67], [-5.137, 0.408, -1.147], [-1.833, 4.481, 1.312], [1.281, 1.796, 2.007]]}

## Nc1ccc(/C=C/C=N\F)cc1

Energy above the relaxed shape: 553 zJ

{"atoms": ["N", "C", "C", "C", "C", "C", "C", "C", "N", "F", "C", "C", "H", "H", "H", "H", "H", "H", "H", "H", "H"],
 "positions": [[13.0, -122.3, 392.5], [21.6, -96.0, 247.0], [81.5, -169.9, 163.1], [72.2, -140.0, 33.0], [14.2, -29.3, -30.1], [13.8, 3.2, -152.2], [-37.0, 110.3, -229.0], [-37.1, 117.9, -377.3], [-78.6, 210.9, -445.2], [-151.2, 303.8, -370.1], [-38.1, 63.5, 73.7], [-52.0, 31.1, 215.1], [91.2, -176.6, 420.6], [13.0, -39.3, 441.6], [131.8, -254.9, 195.6], [106.2, -215.1, -46.9], [56.2, -67.1, -225.8], [-93.9, 189.7, -169.9], [9.5, 35.8, -414.2], [-89.1, 153.7, 43.0], [-93.8, 97.5, 273.3]],
 "forces": [[0.26, -2.89, -5.613], [-8.218, 10.812, 12.851], [2.691, -4.049, -3.326], [1.002, -2.308, -10.391], [-0.88, 0.278, 20.638], [-0.454, 4.0, -20.498], [-2.201, 0.591, 4.619], [0.817, -1.255, 10.184], [-2.392, 3.427, -5.511], [0.459, 0.226, 0.612], [-2.033, -1.638, 3.03], [7.769, -8.28, -12.664], [0.879, -0.936, 0.705], [-0.133, 3.162, 1.86], [1.249, -2.283, 0.549], [-0.005, 1.334, 2.381], [0.34, -0.522, 0.971], [1.508, -1.492, -1.962], [2.277, -3.075, -3.595], [0.288, 0.359, -0.306], [-3.225, 4.541, 5.466]]}